Computed deprotonation enthalpies (isolated molecules, 298.15 K, from a machine-learned potential, ±2 kJ/mol)

**CC(=O)CCC(=O)CO**

| ion formed | atom | deprotonation enthalpy (kJ/mol) |
| --- | --- | --- |
| CC(=O)[CH-]CC(=O)CO | C | 1450.8 |
| CC(=O)C[CH-]C(=O)CO | C | 1460.6 |
| [CH2-]C(=O)CCC(=O)CO | C | 1470.2 |
| CC(=O)CCC(=O)[CH-]O | C | 1492.1 |
| CC(=O)CCC(=O)C[O-] | O | 1531.2 |

**CC(=O)CCC(=O)F**

| ion formed | atom | deprotonation enthalpy (kJ/mol) |
| --- | --- | --- |
| CC(=O)[CH-]CC(=O)F | C | 1493.8 |
| CC(=O)C[CH-]C(=O)F | C | 1497.5 |
| [CH2-]C(=O)CCC(=O)F | C | 1502.8 |

**CC(=O)CCC(=O)N(C)C**

| ion formed | atom | deprotonation enthalpy (kJ/mol) |
| --- | --- | --- |
| CC(=O)[CH-]CC(=O)N(C)C | C | 1492.4 |
| [CH2-]C(=O)CCC(=O)N(C)C | C | 1512.6 |
| CC(=O)C[CH-]C(=O)N(C)C | C | 1529.7 |

**CC(=O)CCC(=O)OC(C)=O**

| ion formed | atom | deprotonation enthalpy (kJ/mol) |
| --- | --- | --- |
| CC(=O)[CH-]CC(=O)OC(C)=O | C | 1471.5 |
| CC(=O)C[CH-]C(=O)OC(C)=O | C | 1473.3 |
| [CH2-]C(=O)OC(=O)CCC(C)=O | C | 1473.7 |
| [CH2-]C(=O)CCC(=O)OC(C)=O | C | 1475.5 |

**CC(=O)CCC(=O)c1ccncc1**

| ion formed | atom | deprotonation enthalpy (kJ/mol) |
| --- | --- | --- |
| CC(=O)C[CH-]C(=O)c1ccncc1 | C | 1443.1 |
| CC(=O)[CH-]CC(=O)c1ccncc1 | C | 1458.5 |
| [CH2-]C(=O)CCC(=O)c1ccncc1 | C | 1489.4 |

**CC(=O)NC(=O)CCC(=O)C=O**

| ion formed | atom | deprotonation enthalpy (kJ/mol) |
| --- | --- | --- |
| CC(=O)NC(=O)C[CH-]C(=O)C=O | C | 1387.0 |
| CC(=O)[N-]C(=O)CCC(=O)C=O | N | 1408.0 |
| CC(=O)NC(=O)[CH-]CC(=O)C=O | C | 1445.7 |
| [CH2-]C(=O)NC(=O)CCC(=O)C=O | C | 1470.1 |

**CC(=O)NC(=O)CCC(=O)OC(F)(F)F**

| ion formed | atom | deprotonation enthalpy (kJ/mol) |
| --- | --- | --- |
| CC(=O)[N-]C(=O)CCC(=O)OC(F)(F)F | N | 1417.9 |
| CC(=O)NC(=O)C[CH-]C(=O)OC(F)(F)F | C | 1435.8 |
| CC(=O)NC(=O)[CH-]CC(=O)OC(F)(F)F | C | 1453.9 |
| [CH2-]C(=O)NC(=O)CCC(=O)OC(F)(F)F | C | 1475.5 |

**CC(=O)NC(=O)CCC(=O)c1ccc(Cl)cc1**

| ion formed | atom | deprotonation enthalpy (kJ/mol) |
| --- | --- | --- |
| CC(=O)NC(=O)C[CH-]C(=O)c1ccc(Cl)cc1 | C | 1405.9 |
| CC(=O)[N-]C(=O)CCC(=O)c1ccc(Cl)cc1 | N | 1423.2 |
| CC(=O)NC(=O)[CH-]CC(=O)c1ccc(Cl)cc1 | C | 1442.0 |
| [CH2-]C(=O)NC(=O)CCC(=O)c1ccc(Cl)cc1 | C | 1492.7 |

**CC(=O)OC(=O)CCC(=O)C#N**

| ion formed | atom | deprotonation enthalpy (kJ/mol) |
| --- | --- | --- |
| CC(=O)OC(=O)C[CH-]C(=O)C#N | C | 1378.7 |
| CC(=O)OC(=O)[CH-]CC(=O)C#N | C | 1427.6 |
| [CH2-]C(=O)OC(=O)CCC(=O)C#N | C | 1445.2 |

**CC(=O)OC(=O)CCC(=O)C(=O)O**

| ion formed | atom | deprotonation enthalpy (kJ/mol) |
| --- | --- | --- |
| CC(=O)OC(=O)CCC(=O)C(=O)[O-] | O | 1365.7 |
| CC(=O)OC(=O)C[CH-]C(=O)C(=O)O | C | 1367.8 |
| CC(=O)OC(=O)[CH-]CC(=O)C(=O)O | C | 1439.5 |
| [CH2-]C(=O)OC(=O)CCC(=O)C(=O)O | C | 1444.1 |

**CC(=O)OC(=O)CCC(=O)C(F)F**

| ion formed | atom | deprotonation enthalpy (kJ/mol) |
| --- | --- | --- |
| CC(=O)OC(=O)C[CH-]C(=O)C(F)F | C | 1416.6 |
| [CH2-]C(=O)OC(=O)CCC(=O)C(F)F | C | 1450.0 |
| CC(=O)OC(=O)[CH-]CC(=O)C(F)F | C | 1452.3 |
| CC(=O)OC(=O)CCC(=O)[C-](F)F | C | 1473.7 |

**CC(=O)OC(=O)CCC=O**

| ion formed | atom | deprotonation enthalpy (kJ/mol) |
| --- | --- | --- |
| CC(=O)OC(=O)C[CH-]C=O | C | 1460.0 |
| CC(=O)OC(=O)[CH-]CC=O | C | 1464.3 |
| [CH2-]C(=O)OC(=O)CCC=O | C | 1466.0 |